# Heats of reaction (computed, isolated molecules, 298.15 K, ±0.02 eV)

reaction: type | ΔH (eV)
COC1CC1(C)Br + hydrogen chloride (Cl) -> COC1CC1(C)Cl + hydrogen bromide (Br): exchange of bromine for chlorine | 0.067
COC1CC1(C)Br + ammonia (N) -> COC1CC1(C)N + hydrogen bromide (Br): exchange of bromine for amino | 0.104
COC1CC1(C)Br + hydrogen ([H][H]) -> COCCC(C)Br: opening of the three-membered ring with hydrogen | -1.649
COC1CC1(C)Br -> COC1C=C1C + hydrogen bromide (Br): loss of hydrogen bromide | 1.484
COC1CC1(F)Cl + chlorine (ClCl) -> COC1(Cl)CC1(F)Cl + hydrogen chloride (Cl): chlorination of a saturated carbon | -1.250
COC1CC1(F)Cl + chlorine (ClCl) -> FC1(Cl)CC1OCCl + hydrogen chloride (Cl): chlorination of a saturated carbon | -1.356
COC1CC1(F)Cl + hydrogen ([H][H]) -> COC(C)C(F)Cl: opening of the three-membered ring with hydrogen | -1.844
COC1CC1(F)Cl + hydrogen ([H][H]) -> COCC(C)(F)Cl: opening of the three-membered ring with hydrogen | -1.992